## Computed geometry of CC#Cc1cccc(-c2ccncc2)c1, C14H11N (gas phase, Å, at the energy minimum)

26
C14H11N
C 0.47 4.96 2.05
C 0.10 3.58 1.77
C -0.21 2.43 1.55
C -0.57 1.07 1.28
C -1.48 0.41 2.11
C -1.81 -0.92 1.84
C -1.25 -1.58 0.76
C -0.34 -0.93 -0.08
C 0.26 -1.63 -1.23
C 0.51 -0.99 -2.43
C 1.09 -1.70 -3.48
N 1.44 -2.98 -3.41
C 1.20 -3.60 -2.25
C 0.62 -2.98 -1.14
C -0.01 0.40 0.19
H 1.06 5.03 2.96
H 1.07 5.37 1.23
H -0.41 5.58 2.16
H -1.91 0.93 2.95
H -2.52 -1.43 2.48
H -1.53 -2.61 0.55
H 0.24 0.05 -2.57
H 1.28 -1.21 -4.42
H 1.49 -4.64 -2.19
H 0.48 -3.53 -0.23
H 0.70 0.91 -0.44

Rotational constants (GHz): 1.261, 0.290, 0.242